**Computed effects of one substituent (isolated molecules, 298.15 K, ±2 kJ/mol)**

**Bond dissociation enthalpy**

| substituent | molecule | product | bond dissociation enthalpy (kJ/mol) |
| --- | --- | --- | --- |
| isopropyl | CC(C)CC(C=O)C(=O)O | CC(C)CC([C]=O)C(=O)O + [H] | 375.1 |
| 4-fluorophenyl | O=CC(Cc1ccc(F)cc1)C(=O)O | O=[C]C(Cc1ccc(F)cc1)C(=O)O + [H] | 376.1 |
| 4-cyanophenyl | N#Cc1ccc(CC(C=O)C(=O)O)cc1 | N#Cc1ccc(CC([C]=O)C(=O)O)cc1 + [H] | 377.5 |
| dihydroxyboryl | O=CC(CB(O)O)C(=O)O | O=[C]C(CB(O)O)C(=O)O + [H] | 378.0 |
| chloromethyl | O=CC(CCCl)C(=O)O | O=[C]C(CCCl)C(=O)O + [H] | 378.1 |
| propynyl | CC#CCC(C=O)C(=O)O | CC#CCC([C]=O)C(=O)O + [H] | 378.3 |
| H | CC(C=O)C(=O)O | CC([C]=O)C(=O)O + [H] | 378.9 |
| propargyl | C#CCCC(C=O)C(=O)O | C#CCCC([C]=O)C(=O)O + [H] | 380.5 |

| substituent | molecule | product | bond dissociation enthalpy (kJ/mol) |
| --- | --- | --- | --- |
| vinyl | C=CC(C#N)CBr | C=C[C](C#N)CBr + [H] | 331.0 |
| dimethylamino | CN(C)C(C#N)CBr | CN(C)[C](C#N)CBr + [H] | 331.0 |
| 4-chlorophenyl | N#CC(CBr)c1ccc(Cl)cc1 | N#C[C](CBr)c1ccc(Cl)cc1 + [H] | 334.9 |
| carbamoyl | N#CC(CBr)C(N)=O | N#C[C](CBr)C(N)=O + [H] | 364.5 |
| methyl | CC(C#N)CBr | C[C](C#N)CBr + [H] | 372.3 |
| allyl | C=CCC(C#N)CBr | C=CC[C](C#N)CBr + [H] | 375.3 |
| methoxymethyl | COCC(C#N)CBr | COC[C](C#N)CBr + [H] | 377.2 |
| aminomethyl | N#CC(CN)CBr | N#C[C](CN)CBr + [H] | 379.1 |
| difluoromethyl | N#CC(CBr)C(F)F | N#C[C](CBr)C(F)F + [H] | 386.1 |
| H | N#CCCBr | N#C[CH]CBr + [H] | 387.2 |

**Deprotonation enthalpy**

| substituent | molecule | product | deprotonation enthalpy (kJ/mol) |
| --- | --- | --- | --- |
| nitro | CC(=O)OCOC(=O)NC[N+](=O)[O-] | CC(=O)OCOC(=O)N[CH-][N+](=O)[O-] | 1438.5 |
| formyl | CC(=O)OCOC(=O)NCC=O | CC(=O)OCOC(=O)N[CH-]C=O | 1452.6 |
| acetyl | CC(=O)CNC(=O)OCOC(C)=O | CC(=O)[CH-]NC(=O)OCOC(C)=O | 1469.0 |
| carboxy | CC(=O)OCOC(=O)NCC(=O)O | CC(=O)OCOC(=O)N[CH-]C(=O)O | 1484.1 |
| methoxycarbonyl | COC(=O)CNC(=O)OCOC(C)=O | COC(=O)[CH-]NC(=O)OCOC(C)=O | 1497.6 |
| cyano | CC(=O)OCOC(=O)NCC#N | CC(=O)OCOC(=O)N[CH-]C#N | 1507.0 |
| methylsulfonyl | CC(=O)OCOC(=O)NCS(C)(=O)=O | CC(=O)OCOC(=O)N[CH-]S(C)(=O)=O | 1509.2 |
| carbamoyl | CC(=O)OCOC(=O)NCC(N)=O | CC(=O)OCOC(=O)N[CH-]C(N)=O | 1528.1 |